## Computed reaction enthalpies from bond strengths (isolated molecules, 298.15 K, bond dissociation enthalpies in kcal/mol, ±0.5 kcal/mol)

N#CCC(O)CBr + S (hydrogen sulfide) → N#CCS + OCCBr; broken C-C in N#CCC(O)CBr 76.6, S-H in S (hydrogen sulfide) 90.9; formed C-S in N#CCS 64.4, C-H in OCCBr 92.0; ΔH 167.5 - 156.4 = 11.1 kcal/mol

N#CCC(O)CC(=O)O + Cl (hydrogen chloride) → O=C(O)CC(O)Cl + CC#N (acetonitrile); broken C-C in N#CCC(O)CC(=O)O 80.5, Cl-H in Cl (hydrogen chloride) 103.0; formed C-Cl in O=C(O)CC(O)Cl 83.0, C-H in CC#N (acetonitrile) 96.3; ΔH 183.5 - 179.3 = 4.2 kcal/mol

N#CCC(O)CCO + Br (hydrogen bromide) → N#CCC(O)Br + CCO (ethanol); broken C-C in N#CCC(O)CCO 90.9, Br-H in Br (hydrogen bromide) 87.2; formed C-Br in N#CCC(O)Br 67.7, C-H in CCO (ethanol) 101.9; ΔH 178.1 - 169.6 = 8.5 kcal/mol

N#CCC(O)CCl + CCl (chloromethane) → CO (methanol) + N#CCC(Cl)CCl; broken O-C in N#CCC(O)CCl 96.3, C-Cl in CCl (chloromethane) 83.6; formed O-C in CO (methanol) 91.8, C-Cl in N#CCC(Cl)CCl 82.8; ΔH 179.9 - 174.6 = 5.3 kcal/mol

N#CCC(O)CF + C (methane) → CF (fluoromethane) + CC(O)CC#N; broken F-C in N#CCC(O)CF 113.1, C-H in C (methane) 104.7; formed F-C in CF (fluoromethane) 110.3, C-H in CC(O)CC#N 103.2; ΔH 217.8 - 213.5 = 4.3 kcal/mol

NC(=O)CC(O)CC=O + O (water) → NC(=O)CC(O)(O)CC=O + [H][H] (hydrogen); broken C-H in NC(=O)CC(O)CC=O 93.5, O-H in O (water) 118.6; formed C-O in NC(=O)CC(O)(O)CC=O 99.0, H-H in [H][H] (hydrogen) 104.1; ΔH 212.1 - 203.1 = 9.0 kcal/mol